# Computed reaction energies (isolated molecules, 298.15 K, machine-learned potential, ±3 kJ/mol)

reaction	reaction enthalpy (kJ/mol)	Gibbs energy of reaction (kJ/mol)
CC(=O)c1ccc(C(C)(C)C)cn1 + hydroxylamine, NO = CC(=NO)c1ccc(C(C)(C)C)cn1 + water, O	-35.6	-24.8
CC(=O)c1ccc(C(C)(C)C)cn1 + nitric acid, O[N+](=O)[O-] = CC(=O)c1cc([N+](=O)[O-])c(C(C)(C)C)cn1 + water, O	-90.9	-84.2
CC(=O)c1ccc(C(C)(C)C)cn1 + nitric acid, O[N+](=O)[O-] = CC(=O)c1ncc(C(C)(C)C)cc1[N+](=O)[O-] + water, O	-92.0	-85.8
CC(=O)c1ccc(C(C)(C)C)cn1 + chlorine, ClCl = CC(=O)c1ncc(C(C)(C)C)cc1Cl + hydrogen chloride, Cl	-99.1	-96.4
CC(=O)c1ccc(C(C)(C)C)cn1 + methanol, CO = COC(C)(O)c1ccc(C(C)(C)C)cn1	-38.2	19.4
CC(=O)c1ccc(C(C)(C)C)cn1 + hydrogen cyanide, C#N = CC(C)(C)c1ccc(C(C)(O)C#N)nc1	-43.1	6.8
CC(=O)c1ccc(C(C)(C)C)cn1 + water, O = CC(C)(C)c1ccc(C(C)(O)O)nc1	-18.5	31.7
CC(=O)c1ccc(C(C)(C)C)cn1 + methylamine, CN = CN=C(C)c1ccc(C(C)(C)C)cn1 + water, O	-3.5	0.7